**Computed geometry (isolated molecules, Å, at the energy minimum)**

CC(=O)[C@@H]1C=C[C@H](C(F)(F)F)C=C1, C9H9F3O:

Rotational constants (GHz): 1.634, 0.487, 0.476

22
CC(=O)[C@@H]1C=C[C@H](C(F)(F)F)C=C1 C9H9F3O
C -0.2797 0.8918 2.2711
C 0.5043 1.8231 1.3895
O 1.1405 2.7549 1.8255
C 0.5103 1.5288 -0.1203
C -0.8427 1.1563 -0.6424
C -1.1321 -0.0199 -1.1955
C -0.1207 -1.1138 -1.3739
C -0.5698 -2.3775 -0.6608
F 0.2863 -3.3840 -0.8735
F -0.6651 -2.2104 0.6617
F -1.7696 -2.7804 -1.0971
C 1.2564 -0.7193 -0.9272
C 1.5345 0.4624 -0.3802
H -0.0619 -0.1455 2.0196
H -0.0466 1.0940 3.3114
H -1.3461 1.0409 2.0983
H 0.8447 2.4625 -0.5788
H -1.6202 1.9065 -0.5639
H -2.1329 -0.2171 -1.5558
H -0.0893 -1.4066 -2.4288
H 2.0472 -1.4401 -1.0855
H 2.5525 0.6936 -0.0932

CC(=O)[C@@H]1C=C[C@@H](C)C=C1, C9H12O:

Rotational constants (GHz): 3.046, 0.828, 0.779

22
CC(=O)[C@@H]1C=C[C@@H](C)C=C1 C9H12O
C 2.4864 -1.1079 -0.3344
C 1.8296 -1.3270 1.0028
O 2.4232 -1.8045 1.9432
C 0.3664 -0.8887 1.1431
C -0.4716 -1.3355 -0.0175
C -1.0573 -0.4975 -0.8729
C -0.9833 0.9966 -0.7758
C -2.3857 1.6123 -0.8028
C -0.2359 1.4363 0.4473
C 0.3447 0.6050 1.3123
H 3.5627 -1.2009 -0.2304
H 2.1232 -1.8579 -1.0375
H 2.2195 -0.1323 -0.7386
H 0.0213 -1.3635 2.0646
H -0.5880 -2.4043 -0.1528
H -1.6462 -0.9003 -1.6893
H -0.4499 1.3711 -1.6587
H -2.3305 2.7001 -0.7703
H -2.9174 1.3252 -1.7095
H -2.9627 1.2720 0.0565
H -0.2007 2.5035 0.6358
H 0.8521 0.9980 2.1847